# Bond lengths and angles of O=S(=O)(N[C@H]1CN[C@H]2CCCC[C@@]23CCCCCC[C@H]13)C1CCC1, computed (isolated molecules, atoms numbered as in the SMILES, hydrogens last)

bond: length (Å)
O1=S2: 1.432
S2=O3: 1.432
S2-N4: 1.636
N4-C5: 1.465
C5-C6: 1.526
C6-N7: 1.464
N7-C8: 1.455
C8-C9: 1.523
C9-C10: 1.523
C10-C11: 1.524
C11-C12: 1.527
C12-C13: 1.538
C13-C14: 1.538
C14-C15: 1.532
C15-C16: 1.536
C16-C17: 1.541
C17-C18: 1.529
C18-C19: 1.525
C19-C20: 1.535
S2-C21: 1.763
C21-C22: 1.545
C22-C23: 1.546
C23-C24: 1.547
C20-C5: 1.536
C24-C21: 1.540
C13-C8: 1.548
C20-C13: 1.579

angle: value (degrees)
O1-S2-O3: 120.7
O1-S2-N4: 110.3
O1-S2-C21: 107.1
O3-S2-N4: 106.0
O3-S2-C21: 108.5
N4-S2-C21: 102.8
S2-N4-C5: 120.5
N4-C5-C6: 109.1
N4-C5-C20: 109.6
C6-C5-C20: 110.6
C5-C6-N7: 112.6
C6-N7-C8: 113.7
N7-C8-C9: 109.3
N7-C8-C13: 110.6